# Calculated reaction thermochemistry (gas phase, 298.15 K, from a machine-learned potential, ±0.7 kcal/mol)

| reaction | type | ΔH (kcal/mol) |
| --- | --- | --- |
| O=C(O)c1c[nH]c(O)n1 → Oc1ncc[nH]1 + carbon dioxide (O=C=O) | loss of carbon dioxide | -3.0 |
| O=C(O)c1c[nH]cn1 + nitric acid (O[N+](=O)[O-]) → O=C(O)c1c[nH]c([N+](=O)[O-])n1 + water (O) | nitration of the aromatic ring with nitric acid | -23.7 |
| O=C(O)c1nc(-c2ccccc2)c[nH]1 + methylamine (CN) → CNC(=O)c1nc(-c2ccccc2)c[nH]1 + water (O) | condensation of the acid with methylamine | -10.8 |
| O=C(O)c1nc(Br)c[nH]1 + methane (C) → Cc1nc(Br)c[nH]1 + formic acid (O=CO) | exchange of groups with methane | 8.4 |
| O=C(O)c1nc(C(F)(F)F)c[nH]1 + nitric acid (O[N+](=O)[O-]) → O=C(O)c1nc(C(F)(F)F)c([N+](=O)[O-])[nH]1 + water (O) | nitration of the aromatic ring with nitric acid | -18.8 |
| O=C(O)c1nc(C2CC2)c[nH]1 + methane (C) → Cc1nc(C2CC2)c[nH]1 + formic acid (O=CO) | exchange of groups with methane | 11.9 |
| O=C(O)c1nc(Cc2ccccc2)c[nH]1 + nitric acid (O[N+](=O)[O-]) → O=C(O)c1nc(Cc2ccccc2)c([N+](=O)[O-])[nH]1 + water (O) | nitration of the aromatic ring with nitric acid | -25.6 |
| O=C(O)c1nc(F)c[nH]1 + methylamine (CN) → CNC(=O)c1nc(F)c[nH]1 + water (O) | condensation of the acid with methylamine | -11.4 |
| O=C(O)c1nc([N+](=O)[O-])c[nH]1 + chlorine (ClCl) → O=C(O)c1nc([N+](=O)[O-])c(Cl)[nH]1 + hydrogen chloride (Cl) | chlorination of the aromatic ring | -22.2 |
| O=C(O)c1ncc[nH]1 + nitric acid (O[N+](=O)[O-]) → O=C(O)c1ncc([N+](=O)[O-])[nH]1 + water (O) | nitration of the aromatic ring with nitric acid | -24.4 |
| O=Cc1c[nH]c(-c2ccccc2)n1 + hydrogen peroxide (OO) → O=C(O)c1c[nH]c(-c2ccccc2)n1 + water (O) | oxidation of the C(=O)-H group with hydrogen peroxide | -87.3 |
| O=Cc1c[nH]c(C(F)(F)F)n1 + hydroxylamine (NO) → ON=Cc1c[nH]c(C(F)(F)F)n1 + water (O) | oxime formation | -14.2 |